Conformers (calculated, gas phase, atoms numbered as in the SMILES, hydrogens last, machine-learned potential, ±0.004 eV)

**COC(=O)[C@@H](O)F**

conformer: shape, energy above the lowest (eV)
- 1: C1-O2-C3-O4 -2°; O2-C3-C5-O6 160°; C3-C5-O6-H12 29°; hydrogen bond O6-H···O4 2.16 Å, 0.000
- 2: C1-O2-C3-O4 1°; O2-C3-C5-O6 -39°; C3-C5-O6-H12 43°, 0.082
- 3: C1-O2-C3-O4 180°; O2-C3-C5-O6 168°; C3-C5-O6-H12 22°; hydrogen bond O6-H···O4 2.04 Å, 0.285

12
COC(=O)[C@@H](O)F conformer 1, 0.000 eV
C -1.37 -1.52 0.41
O -0.58 -0.71 -0.46
C 0.12 0.23 0.15
O 0.12 0.47 1.33
C 1.01 1.01 -0.83
O 1.36 2.21 -0.29
F 2.12 0.21 -1.04
H -0.73 -2.02 1.13
H -2.09 -0.90 0.94
H -1.87 -2.24 -0.23
H 0.54 1.17 -1.79
H 1.38 2.10 0.67

12
COC(=O)[C@@H](O)F conformer 2, 0.082 eV
C -0.96 1.12 1.31
O -0.06 0.18 0.70
C -0.20 0.03 -0.62
O -0.99 0.62 -1.30
C 0.77 -1.02 -1.15
O 2.00 -0.96 -0.56
F 0.17 -2.24 -0.92
H -0.69 1.14 2.35
H -1.98 0.78 1.17
H -0.83 2.09 0.85
H 0.89 -0.90 -2.22
H 1.87 -0.84 0.39

12
COC(=O)[C@@H](O)F conformer 3, 0.285 eV
C -0.91 -0.83 1.28
O -1.31 0.26 0.44
C -0.48 0.72 -0.49
O -0.80 1.63 -1.21
C 0.92 0.10 -0.62
O 1.50 0.52 -1.77
F 1.62 0.55 0.49
H -0.82 -1.75 0.70
H -1.72 -0.94 2.00
H 0.02 -0.61 1.80
H 0.94 -0.98 -0.58
H 1.06 1.34 -2.02

**COC(=O)[C@@H](O)NC(C)=O**

- 1: C1-O2-C3-O4 3°; O2-C3-C5-O6 65°; C3-C5-O6-H15 -178°; C3-C5-N7-C8 -178°; C5-N7-C8-C9 176°; hydrogen bond O6-H···O10 2.15 Å, 0.000
- 2: C1-O2-C3-O4 -8°; O2-C3-C5-O6 -178°; C3-C5-O6-H15 7°; C3-C5-N7-C8 -45°; C5-N7-C8-C9 -169°; hydrogen bond O6-H···O4 2.04 Å, 0.049
- 3: C1-O2-C3-O4 3°; O2-C3-C5-O6 11°; C3-C5-O6-H15 55°; C3-C5-N7-C8 -60°; C5-N7-C8-C9 176°; hydrogen bond O6-H···O10 2.27 Å, 0.086
- 4: C1-O2-C3-O4 -1°; O2-C3-C5-O6 170°; C3-C5-O6-H15 9°; C3-C5-N7-C8 123°; C5-N7-C8-C9 173°; hydrogen bond O6-H···O4 2.04 Å, 0.096
- 5: C1-O2-C3-O4 -2°; O2-C3-C5-O6 -87°; C3-C5-O6-H15 -170°; C3-C5-N7-C8 177°; C5-N7-C8-C9 175°; hydrogen bond O6-H···O10 2.27 Å, 0.114

19
COC(=O)[C@@H](O)NC(C)=O conformer 1, 0.000 eV
C -0.34 -3.10 2.04
O -0.52 -2.36 0.82
C -0.03 -1.12 0.86
O 0.57 -0.64 1.79
C -0.32 -0.38 -0.44
O -1.71 -0.24 -0.53
N 0.37 0.87 -0.39
C 0.23 1.73 -1.43
C 0.91 3.07 -1.29
O -0.42 1.43 -2.42
H -0.86 -2.61 2.85
H -0.77 -4.08 1.84
H 0.72 -3.18 2.28
H 0.05 -0.97 -1.28
H -1.86 0.20 -1.38
H 0.77 1.15 0.49
H 0.15 3.84 -1.26
H 1.52 3.24 -2.17
H 1.53 3.14 -0.40

19
COC(=O)[C@@H](O)NC(C)=O conformer 2, 0.049 eV
C 1.68 -0.12 -2.39
O 0.53 -0.47 -1.61
C 0.82 -1.10 -0.47
O 1.91 -1.48 -0.15
C -0.42 -1.39 0.36
O -0.04 -2.01 1.55
N -1.20 -0.20 0.58
C -0.61 0.98 0.94
C -1.54 2.07 1.39
O 0.60 1.12 0.90
H 2.22 -1.01 -2.69
H 1.29 0.40 -3.26
H 2.33 0.53 -1.81
H -1.05 -2.07 -0.21
H 0.93 -1.98 1.57
H -2.18 -0.31 0.74
H -2.55 1.94 0.99
H -1.59 2.06 2.48
H -1.14 3.03 1.07

19
COC(=O)[C@@H](O)NC(C)=O conformer 3, 0.086 eV
C 1.61 1.40 -2.39
O 1.08 0.17 -1.87
C -0.07 0.30 -1.23
O -0.69 1.33 -1.12
C -0.60 -1.04 -0.69
O 0.32 -2.07 -0.74
N -1.13 -0.81 0.64
C -0.29 -0.34 1.59
C -0.88 -0.03 2.94
O 0.90 -0.18 1.34
H 1.79 2.09 -1.57
H 2.54 1.13 -2.88
H 0.91 1.84 -3.09
H -1.44 -1.32 -1.32
H 1.10 -1.76 -0.27
H -2.11 -0.89 0.82
H -1.92 -0.34 3.02
H -0.29 -0.52 3.71
H -0.82 1.05 3.10

19
COC(=O)[C@@H](O)NC(C)=O conformer 4, 0.096 eV
C 1.98 1.94 1.51
O 1.23 1.28 0.48
C 1.55 0.01 0.28
O 2.42 -0.59 0.87
C 0.69 -0.64 -0.80
O 1.23 -1.88 -1.11
N -0.67 -0.76 -0.32
C -1.72 -0.22 -1.00
C -3.08 -0.57 -0.46
O -1.57 0.54 -1.95
H 1.82 1.45 2.46
H 3.04 1.91 1.27
H 1.62 2.96 1.53
H 0.64 0.00 -1.67
H 1.93 -2.05 -0.46
H -0.85 -1.49 0.35
H -3.41 0.24 0.19
H -3.08 -1.49 0.11
H -3.77 -0.65 -1.29